A distorted molecule, calculated positions (bohr) and forces (hartree/bohr, ±0.00018). Atoms in the order of the SMILES, hydrogens last

CN(C)[C@H](Cl)CCOc1ccccc1:

Energy above the relaxed shape: 0.0208 hartree

30
positions, forces
C -6.158 3.591 3.120 -0.0280 0.0326 -0.0115
N -4.102 3.222 1.460 0.0483 -0.0066 -0.0300
C -4.435 4.188 -1.179 -0.0243 -0.0207 0.0251
C -1.739 3.875 2.498 0.0004 -0.0032 0.0109
Cl -1.477 7.397 3.054 0.0025 -0.0019 -0.0016
C 0.634 3.051 1.075 -0.0285 0.0604 -0.0323
C 0.633 0.322 0.563 0.0216 -0.0040 -0.0298
O 3.060 -0.170 -0.630 -0.0147 -0.0115 0.0040
C 3.474 -2.654 -1.292 0.0310 0.0257 0.0012
C 1.805 -4.551 -0.845 -0.0202 -0.0146 0.0015
C 2.465 -7.016 -1.541 -0.0234 -0.0148 0.0063
C 4.757 -7.507 -2.601 0.0241 -0.0308 -0.0088
C 6.526 -5.547 -2.950 0.0018 -0.0107 -0.0105
C 5.926 -3.130 -2.349 -0.0355 0.0237 0.0169
H -5.819 2.764 4.952 0.0019 -0.0014 0.0039
H -7.760 2.696 2.202 -0.0071 -0.0018 0.0064
H -6.628 5.685 3.301 0.0043 -0.0219 0.0040
H -2.908 3.620 -2.429 -0.0002 -0.0002 0.0042
H -4.618 6.205 -1.069 0.0009 0.0134 -0.0060
H -6.240 3.378 -1.863 0.0109 0.0049 0.0004
H -1.622 3.186 4.435 -0.0038 -0.0004 -0.0004
H 0.700 4.319 -0.704 0.0016 -0.0275 0.0216
H 2.196 3.721 2.150 0.0149 -0.0031 0.0109
H -0.873 -0.198 -0.761 0.0008 -0.0012 0.0062
H 0.482 -0.698 2.304 -0.0022 -0.0120 0.0097
H -0.050 -4.210 -0.036 0.0055 -0.0001 -0.0011
H 1.094 -8.588 -1.228 0.0136 0.0166 -0.0029
H 5.251 -9.516 -3.097 -0.0041 0.0263 0.0043
H 8.333 -5.861 -3.819 0.0045 -0.0075 -0.0005
H 7.102 -1.464 -2.576 0.0034 -0.0076 -0.0021

Bond to hydrogen, length, relaxed length, force on H away from its neighbour:
C1–H15 2.038 2.058 0.0044
C1–H16 2.052 2.057 0.0035
C1–H17 2.154 2.070 -0.0219
C3–H18 2.053 2.055 -0.0027
C3–H19 2.028 2.068 0.0129
C3–H20 2.093 2.055 -0.0114
C4–H21 2.059 2.053 -0.0005
C6–H22 2.186 2.057 -0.0335
C6–H23 2.011 2.058 0.0164
C7–H24 2.072 2.063 -0.0042
C7–H25 2.023 2.070 0.0146
C10–H26 2.052 2.039 -0.0054
C11–H27 2.109 2.043 -0.0216
C12–H28 2.127 2.041 -0.0268
C13–H29 2.030 2.043 0.0054
C14–H30 2.052 2.041 -0.0040